# Geometry, computed (gas phase, Å, at the energy minimum)

27
C10H13N3O
C -0.8162 1.1993 -2.3821
C 1.7517 -2.3110 2.0502
H -0.1150 -1.7409 2.5867
H -1.8777 4.1385 0.7527
O -0.5657 -2.8291 0.5911
C -0.8602 1.8023 0.3141
H 1.5311 -3.3561 2.2847
C -0.0633 -1.0920 -2.0048
C -1.1948 2.4665 -1.9753
H -0.8670 2.0374 1.3702
H 2.7571 -2.0963 2.4110
H 2.4310 -2.8087 0.0569
N 0.8237 -1.3761 2.6899
C -0.4903 0.5359 -0.0984
H -0.7967 0.9670 -3.4393
H -2.0964 4.6070 -0.8383
N -1.5484 4.0642 -0.1940
C -0.4601 0.2091 -1.4606
N 0.2874 -2.1659 -1.4172
H 2.0389 -1.1118 0.2772
C 1.7325 -2.1257 0.5443
H -1.4643 3.2156 -2.7079
H -0.0671 -1.1336 -3.0935
H -0.2207 -0.1806 0.6627
C 0.3617 -2.3742 -0.0468
C -1.2245 2.7844 -0.6149
H 1.0132 -1.3252 3.6812
SMILES: NCCC(=O)/N=C\c1ccc(N)cc1